Reaction enthalpies from bond strengths, computed (gas phase, 298.15 K, bond dissociation enthalpies in kJ/mol, ±2 kJ/mol)

CN=Cc1ccc(F)cc1 + [H][H] → C=NC + Fc1ccccc1; broken C-C in CN=Cc1ccc(F)cc1 446, H-H in [H][H] 435; formed C-H in C=NC 406, C-H in Fc1ccccc1 476; ΔH 881 - 882 = -1 kJ/mol